**Bonds broken and formed (calculated, isolated molecules, 298.15 K, bond dissociation enthalpies in kJ/mol, from a machine-learned potential, ±2 kJ/mol)**

C#CCNCC=C + chlorine (ClCl) → hydrogen chloride (Cl) + C#CCNC(Cl)C=C
Broken: H-C in C#CCNCC=C 332.5, Cl-Cl in chlorine (ClCl) 242.0
Formed: H-Cl in hydrogen chloride (Cl) 431.1, C-Cl in C#CCNC(Cl)C=C 285.6
ΔH = 574.5 - 716.7 = -142.2 kJ/mol

C=Cc1ccc(S)nn1 + chloromethane (CCl) → methane (C) + C=Cc1nnc(S)cc1Cl
Broken: H-C in C=Cc1ccc(S)nn1 462.6, C-Cl in chloromethane (CCl) 349.7
Formed: H-C in methane (C) 438.0, C-Cl in C=Cc1nnc(S)cc1Cl 388.6
ΔH = 812.3 - 826.6 = -14.3 kJ/mol

COc1cc(CO)ccc1OC(C)=O + hydrogen ([H][H]) → water (O) + COc1cc(C)ccc1OC(C)=O
Broken: O-C in COc1cc(CO)ccc1OC(C)=O 341.8, H-H in hydrogen ([H][H]) 435.4
Formed: O-H in water (O) 496.4, C-H in COc1cc(C)ccc1OC(C)=O 373.9
ΔH = 777.2 - 870.3 = -93.1 kJ/mol